## Geometry and vibrations, computed (gas phase, Å, at the energy minimum)

### C1C[C@@H]2CCN[C@@]23CCS[C@H]3C1, C10H17NS

29
C1C[C@@H]2CCN[C@@]23CCS[C@H]3C1 C10H17NS
H -1.3039 1.8911 -1.4961
H -0.5364 -2.5169 -0.8829
C 0.3353 -1.9596 -1.2348
H 1.4392 0.7186 0.6891
C 0.5259 0.1455 0.8588
H 0.6800 -2.4425 -2.1509
H 0.0097 -1.8501 1.4535
H 0.7536 2.7588 -2.3704
C 0.8961 -1.3159 1.1006
H -2.4981 0.1715 -0.2765
N -1.7051 -0.1037 0.2877
C -0.1254 -0.5426 -1.5517
C -1.7629 0.4790 1.6382
C 0.8409 1.9632 -1.6351
C -0.4452 0.3154 -0.3213
H -0.0948 1.7734 2.1701
S 1.1379 0.3818 -2.4957
C -0.4395 1.7617 -0.8391
H -2.3138 1.4234 1.6600
H -1.0261 -0.5899 -2.1678
H 2.3059 -1.4717 -0.5207
C -0.2888 0.7107 2.0318
H -0.5228 2.4862 -0.0272
H -2.2654 -0.2110 2.3151
H 1.6969 -3.0206 0.0476
C 1.4129 -1.9885 -0.1614
H -0.0305 0.2100 2.9638
H 1.6386 -1.3608 1.9002
H 1.6859 2.1835 -0.9849

Vibrational wavenumbers, cm⁻¹: 44, 97, 155, 185, 214, 283, 298, 339, 370, 397, 459, 468, 506, 590, 646, 679, 702, 720, 771, 793, 838, 848, 879, 894, 906, 933, 972, 987, 1002, 1016, 1032, 1070, 1073, 1086, 1097, 1134, 1144, 1152, 1168, 1199, 1217, 1227, 1253, 1260, 1270, 1287, 1299, 1305, 1326, 1336, 1349, 1355, 1376, 1386, 1398, 1403, 1451, 1481, 1483, 1491, 1499, 1505, 1510, 1539, 3012, 3025, 3026, 3029, 3036, 3041, 3054, 3064, 3065, 3071, 3077, 3078, 3086, 3088, 3108, 3123, 3531
Zero-point energy: 686 kJ/mol
Entropy at 298.15 K (vibrations below 60 cm^-1 counted as 60): 418.2 J/(mol K)
Rotational constants (GHz): 1.222, 0.851, 0.651

### C1C[C@@H]2CCN[C@]23CCS[C@H]3C1, C10H17NS

29
C1C[C@@H]2CCN[C@]23CCS[C@H]3C1 C10H17NS
H 2.8238 1.0973 1.4651
H 1.9896 0.0731 -1.2594
H 0.2643 -2.5292 -0.7842
N -1.3436 -0.5764 0.9793
H 0.9545 -2.9017 0.7976
C 2.0585 -0.0947 -0.1820
H -2.2135 1.4128 -2.4801
H 0.9424 2.9477 1.1493
C -0.1686 1.4945 -0.0121
C 2.1948 1.2553 0.5882
H -1.0986 -2.4679 1.8978
C -1.0822 -0.1494 -1.4285
S -1.7995 2.2480 -0.2298
C 0.8095 -0.7564 0.3578
H -2.3166 -0.3661 0.8001
H 0.5272 1.4777 2.0204
C -0.4551 -0.0014 -0.0345
H -3.1608 0.5512 -1.2726
H -0.3391 0.0106 -2.2109
C -2.1745 0.9518 -1.4968
H 0.8619 -0.5857 1.4382
H 0.3393 1.6987 -0.9600
H 2.7099 1.9812 -0.0422
C 0.3329 -2.1947 0.2513
C 0.8376 1.8680 1.0512
H -1.8335 -2.5658 0.3005
C -1.0789 -2.0451 0.8946
H 2.9476 -0.7024 -0.0131
H -1.5291 -1.1308 -1.5851

Vibrational wavenumbers, cm⁻¹: 106, 139, 178, 193, 212, 228, 247, 320, 377, 438, 457, 518, 527, 577, 585, 639, 691, 755, 769, 799, 834, 847, 857, 878, 915, 935, 962, 966, 993, 1016, 1025, 1041, 1054, 1089, 1115, 1145, 1162, 1179, 1184, 1196, 1215, 1230, 1250, 1260, 1265, 1293, 1299, 1301, 1312, 1323, 1349, 1357, 1359, 1382, 1417, 1426, 1469, 1488, 1493, 1505, 1509, 1513, 1517, 1533, 3002, 3004, 3027, 3036, 3045, 3048, 3058, 3061, 3075, 3078, 3080, 3093, 3099, 3110, 3112, 3128, 3534
Zero-point energy: 687 kJ/mol
Entropy at 298.15 K (vibrations below 60 cm^-1 counted as 60): 412.3 J/(mol K)
Rotational constants (GHz): 1.125, 0.883, 0.619